**Calculated geometry (isolated molecules, Å, at the energy minimum)**

40
C13H16F6N2O2S
H -1.404 -1.021 1.658
F 0.741 -1.530 -4.884
C 1.284 -0.911 -2.657
C -0.614 0.959 1.482
H -1.168 0.447 -3.037
H -1.842 2.720 1.712
N -0.334 0.933 -3.337
F 3.296 -2.176 -2.818
N 2.475 -2.381 0.468
C -0.449 -0.486 3.519
H -1.558 0.245 5.220
F 0.898 -3.104 -3.420
C 0.532 -1.833 -3.613
C -1.638 0.242 4.133
H 0.479 -0.003 3.840
O -0.821 2.416 -0.679
H 1.574 0.865 -0.476
F 3.096 -0.453 -4.093
C -1.813 1.697 2.083
H -0.514 1.923 -3.245
H -2.601 2.176 4.023
H -2.729 1.199 1.755
H 1.616 1.267 -2.820
F 3.413 -0.198 -1.981
C 2.790 -0.953 -2.900
C 1.774 -1.843 -0.277
H -0.850 2.233 3.931
C -1.730 1.669 3.607
H -0.112 -1.593 -1.137
S -0.779 1.032 -0.293
H -2.558 -0.294 3.882
H 0.357 -0.980 1.588
C 0.814 0.584 -2.556
C -0.519 -0.475 1.993
F -0.783 -1.777 -3.378
H -0.405 -1.517 3.868
C 0.874 -1.129 -1.170
H 0.306 1.512 1.698
O -1.835 0.141 -0.701
C 0.734 0.400 -0.988

Structure: N#C[C@H]1[C@H](S(=O)(=O)C2CCCCC2)[C@H](N)C1(C(F)(F)F)C(F)(F)F

21
C5H14SSi
C 0.415 -2.472 0.153
H -1.053 0.050 1.451
Si 0.646 -0.653 -0.202
H 0.998 0.685 -2.253
H 2.263 1.068 0.534
C 0.860 -0.374 -2.033
H -2.483 3.599 0.615
H 1.292 -3.041 -0.160
C 2.118 0.007 0.734
H 0.266 -2.653 1.219
H -1.776 -0.166 -0.149
H 3.030 -0.520 0.449
H -0.448 -2.874 -0.379
H -2.487 2.279 1.799
H 1.984 -0.113 1.810
H -3.212 2.040 0.191
H -0.015 -0.716 -2.587
S -0.806 2.011 0.094
H 1.728 -0.915 -2.412
C -2.407 2.522 0.742
C -0.910 0.237 0.383

Structure: CSC[Si](C)(C)C

30
C12H16OSi
O 0.597 -0.279 -1.307
H -0.221 -3.349 1.060
C 2.093 3.012 -2.051
C -1.476 0.868 -0.358
C -0.181 -0.437 2.511
H -0.053 -0.808 3.529
H -1.894 1.847 -0.233
H -3.111 -1.472 3.574
C 1.420 0.735 -1.768
H 1.915 4.064 -1.883
H -1.124 -3.616 2.553
H 0.315 2.409 -1.000
C -0.566 0.040 -0.744
C -1.705 -0.657 -0.091
H 0.767 -0.566 1.986
Si -1.560 -1.347 1.641
H -3.432 -0.035 2.604
H 2.692 -0.756 -2.615
C 2.541 0.303 -2.468
H -1.944 -3.711 0.996
C 3.437 1.240 -2.959
H -0.386 0.633 2.567
H 3.916 3.329 -3.137
H 4.309 0.908 -3.504
H -3.992 -1.614 2.055
C -1.176 -3.175 1.556
C -3.173 -1.094 2.553
C 3.217 2.600 -2.753
C 1.182 2.083 -1.551
H -2.407 -1.154 -0.767

Structure: C[Si](C)(C)[C@H]1C=C1Oc1ccccc1

30
C14H13NO2
C -0.515 -0.479 0.197
O 2.755 1.966 -0.443
H -1.021 0.484 -2.275
C 3.017 0.883 0.304
H -3.212 1.009 -3.272
C -0.355 -1.607 1.000
H -5.289 0.641 -1.974
C 1.814 0.036 0.524
H 4.654 2.251 -1.228
H 0.334 -3.758 2.249
C -4.327 0.416 -1.536
C 0.880 -1.925 1.568
H 2.942 -1.304 1.746
H 4.309 3.152 0.256
H 3.521 3.631 -1.274
C 0.582 0.350 -0.040
H -2.958 -0.740 1.339
C -1.924 0.337 -1.698
H 0.475 1.242 -0.639
C -4.249 -0.084 -0.241
C 1.969 -1.092 1.323
H 1.942 -3.396 2.475
C -1.833 -0.168 -0.398
C 3.891 2.801 -0.684
C -3.160 0.626 -2.262
C -3.012 -0.374 0.323
O 4.114 0.634 0.742
N 1.007 -3.028 2.411
H -1.200 -2.264 1.172
H -5.150 -0.241 0.335

Structure: COC(=O)c1cc(N)cc(-c2ccccc2)c1

24
C8H12N2OS
C 0.102 0.392 1.026
H -1.847 0.309 1.566
H -1.889 1.081 5.004
C 0.176 0.176 -3.165
C 1.052 -0.195 -0.866
C 0.465 -2.157 -2.279
H 0.162 -0.205 -4.186
C 2.156 0.218 -0.188
S 1.744 0.762 1.394
H -0.850 0.218 -2.799
C -2.097 1.232 3.950
H 1.073 -2.819 -1.664
H 3.177 0.229 -0.530
H -2.470 2.247 3.816
O 0.273 1.408 3.627
H 0.573 1.190 -3.180
H 2.040 -0.744 -2.636
C 1.012 -0.732 -2.266
H -0.552 -2.167 -1.887
H -2.862 0.533 3.619
N -0.943 0.580 1.916
H 0.446 -2.550 -3.295
N -0.129 -0.091 -0.159
C -0.811 1.085 3.182

Structure: CC(=O)Nc1nc(C(C)C)cs1

20
C6H10O4
H 1.055 0.648 -2.646
C 1.337 1.026 1.180
C 0.697 0.415 -1.651
C -0.810 -1.279 -0.938
O -0.189 -1.441 0.083
H -1.838 -2.532 -2.313
C 0.181 1.557 0.346
H 1.403 -0.194 -1.094
H 0.456 -0.296 2.567
H -2.864 -1.387 -1.466
H -0.712 0.966 0.564
C 0.981 0.661 2.593
H -0.016 2.580 0.670
O 0.440 1.627 -1.035
C -2.019 -2.062 -1.349
H -2.238 -2.812 -0.598
O 2.451 0.909 0.727
O -0.507 -0.347 -1.863
H 0.309 1.397 3.035
H 1.882 0.565 3.189

Structure: CC(=O)COCOC(C)=O